Calculated conformers (isolated molecules, atoms numbered as in the SMILES, hydrogens last, ±0.004 eV):

**N#C/C=C/c1cccc(C=O)c1**

conformer	shape	ΔE (eV)
1	C3-C4-C5-C6 -178°; C8-C9-C10-O11 -180°	0.000
2	C3-C4-C5-C6 -176°; C8-C9-C10-O11 1°	0.007
3	C3-C4-C5-C6 0°; C8-C9-C10-O11 0°	0.010

**N#C/C=C\c1cccc(C=O)c1**

conformer	shape	ΔE (eV)
1	C3-C4-C5-C6 -3°; C8-C9-C10-O11 180°	0.000
2	C3-C4-C5-C6 -180°; C8-C9-C10-O11 0°	0.001